## Computed proton affinities of COCC(CC=O)CCCO (isolated molecules, 298.15 K, ±0.5 kcal/mol)

{"ion_formed": "C[OH+]CC(CC=O)CCCO", "atom": "O", "proton_affinity_kcal_per_mol": 217.1}